Computed reaction thermochemistry (gas phase, 298.15 K, ±0.03 eV):

reaction,type,reaction enthalpy (eV),ΔG (eV)
CC#CC(=O)C=CCO + ClCl (chlorine) → CC#CC(=O)C=CC(O)Cl + Cl (hydrogen chloride),chlorination of a saturated carbon,-1.394,-1.359
CSCC(=O)CBr + OO (hydrogen peroxide) → CS(=O)CC(=O)CBr + O (water),oxidation of the sulfur atom with hydrogen peroxide,-2.248,-2.166